# Calculated conformers (isolated molecules, atoms numbered as in the SMILES, hydrogens last, from a machine-learned potential, ±0.4 kJ/mol)

## C[C@H](c1ccnc(NS(=O)(=O)c2ccccc2)c1)c1ccccn1

conformer: shape | relative energy (kJ/mol)
1: C1-C2-C3-C4 -30°; N6-C7-N8-S9 -129°; C7-N8-S9-O10 167°; N8-S9-C12-C13 84°; C1-C2-C19-C20 -133° | 0.0
2: C1-C2-C3-C4 73°; N6-C7-N8-S9 -146°; C7-N8-S9-O10 167°; N8-S9-C12-C13 -95°; C1-C2-C19-C20 -139° | 1.6
3: C1-C2-C3-C4 -66°; N6-C7-N8-S9 138°; C7-N8-S9-O10 -169°; N8-S9-C12-C13 96°; C1-C2-C19-C20 -137° | 4.6
4: C1-C2-C3-C4 161°; N6-C7-N8-S9 -143°; C7-N8-S9-O10 169°; N8-S9-C12-C13 80°; C1-C2-C19-C20 84° | 6.9
5: C1-C2-C3-C4 159°; N6-C7-N8-S9 -141°; C7-N8-S9-O10 169°; N8-S9-C12-C13 -98°; C1-C2-C19-C20 74° | 7.2

## CN(O)c1cccc(C(F)(F)F)c1Cl

1: C1-N2-O3-H18 124°; C1-N2-C4-C5 100°; C7-C8-C9-F10 -1° | 0.0
2: C1-N2-O3-H18 131°; C1-N2-C4-C5 5°; C7-C8-C9-F10 2° | 4.1
3: C1-N2-O3-H18 125°; C1-N2-C4-C5 -108°; C7-C8-C9-F10 -2° | 17.4

## CN(C)[C@]1(Br)CCC[C@](O)(CO)S1

1: C1-N2-C4-Br5 73°; C8-C9-O10-H26 -157°; C8-C9-C11-O12 171°; C9-C11-O12-H29 64°; N2 on C4 axial; Br5 on C4 equatorial; O10 on C9 equatorial; C11 on C9 axial; hydrogen bond O10-H···O12 2.14 Å | 0.0
2: C1-N2-C4-Br5 70°; C8-C9-O10-H26 62°; C8-C9-C11-O12 178°; C9-C11-O12-H29 -49°; N2 on C4 axial; Br5 on C4 equatorial; O10 on C9 equatorial; C11 on C9 axial | 6.9
3: C1-N2-C4-Br5 -62°; C8-C9-O10-H26 -171°; C8-C9-C11-O12 177°; C9-C11-O12-H29 79° | 14.7

## CN(C)[C@]1(Br)CCC[C@@](O)(CO)S1

1: C1-N2-C4-Br5 72°; C8-C9-O10-H26 168°; C8-C9-C11-O12 -172°; C9-C11-O12-H29 174°; N2 on C4 axial; Br5 on C4 equatorial; O10 on C9 axial; C11 on C9 equatorial; hydrogen bond O10-H···O12 2.20 Å | 0.0
2: C1-N2-C4-Br5 70°; C8-C9-O10-H26 -57°; C8-C9-C11-O12 -59°; C9-C11-O12-H29 -58° | 9.4
3: C1-N2-C4-Br5 -67°; C8-C9-O10-H26 167°; C8-C9-C11-O12 -174°; C9-C11-O12-H29 -80°; hydrogen bond O10-H···O12 2.25 Å | 9.4
4: C1-N2-C4-Br5 69°; C8-C9-O10-H26 162°; C8-C9-C11-O12 -176°; C9-C11-O12-H29 -72°; hydrogen bond O10-H···O12 2.22 Å | 9.5

## O=C(Nc1conn1)c1ccc2sncc2c1

1: O1-C2-N3-C4 0°; C2-N3-C4-C5 -3°; O1-C2-C9-C10 -22° | 0.0
2: O1-C2-N3-C4 1°; C2-N3-C4-C5 -3°; O1-C2-C9-C10 160° | 0.1
3: O1-C2-N3-C4 158°; C2-N3-C4-C5 -59°; O1-C2-C9-C10 -35° | 25.2
4: O1-C2-N3-C4 -153°; C2-N3-C4-C5 13°; O1-C2-C9-C10 -138° | 26.3

## Cc1ccn(/C=C\[C@]2(F)CN(C#CC#N)c3nc(F)ncc32)c1

1: C4-N5-C6-C7 -124°; C6-C7-C8-F9 157° | 0.0
2: C4-N5-C6-C7 -49°; C6-C7-C8-F9 -149° | 1.3
3: C4-N5-C6-C7 -145°; C6-C7-C8-F9 -68° | 7.6